Relaxed molecules: calculated positions (Å); atoms in no particular order

atom x y z
O1 -3.419 0.620 1.848
H2 -2.005 -1.403 2.356
H3 0.289 -1.951 -0.966
F4 3.464 -1.770 -2.872
H5 0.321 1.977 -0.382
C6 -4.106 1.813 1.520
C7 1.942 -0.839 -1.320
C8 1.422 0.126 -2.321
H9 0.328 -1.800 1.623
N10 1.226 -2.096 -1.321
N11 0.971 0.859 -3.094
C12 1.898 -0.202 0.084
H13 2.395 -0.899 0.756
C14 -1.489 1.457 0.627
F15 4.111 -0.015 -1.796
C16 -0.177 1.226 0.216
C17 0.494 0.057 0.556
H18 2.473 0.722 0.059
H19 -5.089 1.722 1.968
H20 -1.975 2.377 0.345
C21 3.400 -1.139 -1.695
H22 -4.207 1.926 0.440
C23 -1.484 -0.678 1.750
C24 -0.180 -0.889 1.335
C25 -2.146 0.499 1.395
H26 1.154 -2.472 -2.257
F27 3.985 -1.912 -0.788
H28 -3.597 2.686 1.931

Bonds of each atom but hydrogen, with their lengths:
O1: C6 1.415, C25 1.357
F4: C21 1.337
C6: O1 1.415, H19 1.084, H22 1.091, H28 1.091
C7: C8 1.484, N10 1.447, C12 1.542, C21 1.535
C8: C7 1.484, N11 1.157
N10: H3 1.012, C7 1.447, H26 1.011
N11: C8 1.157
C12: C7 1.542, H13 1.088, C17 1.504, H18 1.089
C14: C16 1.394, H20 1.078, C25 1.393
F15: C21 1.334
C16: H5 1.081, C14 1.394, C17 1.390
C17: C12 1.504, C16 1.390, C24 1.399
C21: F4 1.337, C7 1.535, F15 1.334, F27 1.328
C23: H2 1.079, C24 1.385, C25 1.396
C24: H9 1.082, C17 1.399, C23 1.385
C25: O1 1.357, C14 1.393, C23 1.396
F27: C21 1.328

Triple bond: C8#N11
Aromatic bonds: C14:C16, C14:C25, C16:C17, C17:C24, C23:C24, C23:C25

SMILES: COc1ccc(C[C@@](N)(C#N)C(F)(F)F)cc1

Atoms in the order of the SMILES: C6, O1, C25, C23, C24, C17, C12, C7, N10, C8, N11, C21, F4, F15, F27, C16, C14

atom x y z
H1 1.335 -2.108 0.298
C2 0.521 -0.141 0.029
C3 2.702 -0.642 -0.786
H4 -2.437 0.950 -0.861
H5 2.995 1.380 -1.626
H6 0.823 2.023 -0.061
C7 1.033 1.131 -0.655
H8 -2.262 0.882 2.691
H9 -1.211 1.970 1.789
C10 1.458 -1.095 -0.068
H11 -3.489 -0.146 0.044
C12 -1.296 0.957 2.188
C13 -1.280 -2.040 1.555
H14 -0.553 1.523 -4.012
C15 0.403 1.301 -1.968
C16 -0.104 1.417 -3.056
C17 -2.507 -0.045 -0.422
Si18 -1.151 -0.322 0.832
H19 3.027 1.276 0.139
H20 -2.439 -0.768 -1.236
H21 -1.220 -2.800 0.775
C22 2.555 0.884 -0.763
H23 -0.516 0.825 2.939
H24 3.618 -0.982 -0.304
H25 -0.483 -2.229 2.275
H26 2.710 -1.033 -1.807
H27 -2.232 -2.167 2.071

Bonds of each atom but hydrogen, with their lengths:
C2: C7 1.532, C10 1.341, Si18 1.864
C3: C10 1.506, C22 1.533, H24 1.089, H26 1.093
C7: C2 1.532, H6 1.092, C15 1.466, C22 1.546
C10: H1 1.084, C2 1.341, C3 1.506
C12: H8 1.092, H9 1.092, Si18 1.870, H23 1.091
C13: Si18 1.868, H21 1.091, H25 1.091, H27 1.090
C15: C7 1.466, C16 1.206
C16: H14 1.061, C15 1.206
C17: H4 1.090, H11 1.092, Si18 1.868, H20 1.091
Si18: C2 1.864, C12 1.870, C13 1.868, C17 1.868
C22: C3 1.533, H5 1.088, C7 1.546, H19 1.091

Double bond: C2=C10
Triple bond: C15#C16

SMILES: C#C[C@@H]1CCC=C1[Si](C)(C)C

Atoms in the order of the SMILES: C16, C15, C7, C22, C3, C10, C2, Si18, C12, C17, C13

atom x y z
H1 -0.140 -0.952 1.873
O2 -0.324 0.684 0.555
C3 -0.494 -0.710 0.875
C4 2.408 1.961 -0.344
H5 2.400 -1.252 0.169
C6 0.523 -0.289 -0.086
H7 -2.138 1.058 -0.266
O8 2.742 0.597 -0.520
H9 -1.750 -0.816 -1.613
H10 0.324 -0.410 -1.146
H11 2.053 0.033 1.348
C12 -2.441 -0.768 -0.765
H13 2.474 2.245 0.710
H14 -1.619 -2.423 0.337
H15 1.399 2.179 -0.699
H16 3.125 2.536 -0.921
H17 -3.314 -1.361 -1.029
C18 1.974 -0.257 0.293
C19 -1.798 -1.355 0.483
O20 -2.901 0.552 -0.563
H21 -2.504 -1.253 1.309

Bonds of each atom but hydrogen, with their lengths:
O2: C3 1.440, C6 1.440
C3: H1 1.086, O2 1.440, C6 1.461, C19 1.507
C4: O8 1.415, H13 1.094, H15 1.092, H16 1.085
C6: O2 1.440, C3 1.461, H10 1.085, C18 1.500
O8: C4 1.415, C18 1.407
C12: H9 1.095, H17 1.088, C19 1.522, O20 1.412
C18: H5 1.089, C6 1.500, O8 1.407, H11 1.097
C19: C3 1.507, C12 1.522, H14 1.093, H21 1.091
O20: H7 0.963, C12 1.412

SMILES: COC[C@@H]1O[C@H]1CCO

Atoms in the order of the SMILES: C4, O8, C18, C6, O2, C3, C19, C12, O20

atom x y z
H1 -1.629 -2.409 2.145
H2 -1.310 1.622 0.725
H3 0.133 -2.397 2.117
H4 3.568 1.126 -0.361
H5 0.748 2.059 -0.700
H6 -1.752 -1.183 -1.680
O7 -0.459 0.490 2.704
O8 1.940 -1.004 0.483
H9 1.072 1.507 0.977
C10 -0.746 -1.898 2.520
C11 3.084 0.616 -1.190
O12 -1.315 1.840 -1.960
H13 2.845 1.300 -2.000
C14 -0.816 0.861 0.117
C15 0.656 1.237 0.009
C16 -1.491 0.872 -1.257
H17 -0.720 -1.918 3.604
S18 1.599 -0.143 -0.614
C19 -0.716 -0.482 2.046
H20 -3.128 -0.444 -0.877
H21 3.711 -0.197 -1.548
C22 -2.363 -0.282 -1.636
H23 -2.817 -0.080 -2.600
O24 -0.996 -0.418 0.719
O25 0.898 -0.677 -1.747

Bonds of each atom but hydrogen, with their lengths:
O7: C19 1.202
O8: S18 1.436
C10: H1 1.087, H3 1.088, H17 1.084, C19 1.494
C11: H4 1.087, H13 1.087, S18 1.764, H21 1.087
O12: C16 1.209
C14: H2 1.092, C15 1.523, C16 1.531, O24 1.425
C15: H5 1.089, H9 1.088, C14 1.523, S18 1.784
C16: O12 1.209, C14 1.531, C22 1.495
S18: O8 1.436, C11 1.764, C15 1.784, O25 1.435
C19: O7 1.202, C10 1.494, O24 1.358
C22: H6 1.090, C16 1.495, H20 1.090, H23 1.085
O24: C14 1.425, C19 1.358
O25: S18 1.435

Double bonds: O7=C19, O8=S18, O12=C16, S18=O25

SMILES: CC(=O)O[C@@H](CS(C)(=O)=O)C(C)=O

Atoms in the order of the SMILES: C10, C19, O7, O24, C14, C15, S18, C11, O25, O8, C16, C22, O12